Conformers (computed, isolated molecules, atoms numbered as in the SMILES, hydrogens last, ±0.4 kJ/mol)

**C=CO[C@@H](C=C)/C=C\OC**

conformer,shape,ΔE (kJ/mol)
1,C1-C2-O3-C4 0°; C2-O3-C4-C5 162°; O3-C4-C5-C6 3°; O3-C4-C7-C8 127°; C7-C8-O9-C10 -169°,0.00
2,C1-C2-O3-C4 0°; C2-O3-C4-C5 160°; O3-C4-C5-C6 140°; O3-C4-C7-C8 125°; C7-C8-O9-C10 172°,1.24
3,C1-C2-O3-C4 -1°; C2-O3-C4-C5 76°; O3-C4-C5-C6 -138°; O3-C4-C7-C8 143°; C7-C8-O9-C10 -165°,5.31
4,C1-C2-O3-C4 173°; C2-O3-C4-C5 169°; O3-C4-C5-C6 3°; O3-C4-C7-C8 118°; C7-C8-O9-C10 -169°,6.31
5,C1-C2-O3-C4 -2°; C2-O3-C4-C5 80°; O3-C4-C5-C6 142°; O3-C4-C7-C8 129°; C7-C8-O9-C10 -163°,7.09

**O=C(Cc1ccc([N+](=O)[O-])cc1)OCC1CC1**

conformer,shape,ΔE (kJ/mol)
1,O1-C2-C3-C4 -88°; C2-C3-C4-C5 -100°; C6-C7-N8-O9 2°; O1-C2-O13-C14 5°; C2-O13-C14-C15 77°,0.00
2,O1-C2-C3-C4 -95°; C2-C3-C4-C5 -89°; C6-C7-N8-O9 1°; O1-C2-O13-C14 3°; C2-O13-C14-C15 178°,1.52
3,O1-C2-C3-C4 -95°; C2-C3-C4-C5 79°; C6-C7-N8-O9 1°; O1-C2-O13-C14 3°; C2-O13-C14-C15 177°,1.57
4,O1-C2-C3-C4 95°; C2-C3-C4-C5 -76°; C6-C7-N8-O9 0°; O1-C2-O13-C14 -1°; C2-O13-C14-C15 -173°,1.67
5,O1-C2-C3-C4 -103°; C2-C3-C4-C5 81°; C6-C7-N8-O9 180°; O1-C2-O13-C14 2°; C2-O13-C14-C15 178°,2.18

**N#CC/N=C/C=C/Cl**

conformer,shape,ΔE (kJ/mol)
1,C2-C3-N4-C5 120°; N4-C5-C6-C7 -179°,0.00
2,C2-C3-N4-C5 -180°; N4-C5-C6-C7 180°,6.87
3,C2-C3-N4-C5 121°; N4-C5-C6-C7 4°,8.36
4,C2-C3-N4-C5 179°; N4-C5-C6-C7 2°,15.55

13
N#CC/N=C/C=C/Cl conformer 1, 0.00 kJ/mol
N -2.1230 1.7395 2.8747
C -1.1514 1.5660 2.2742
C 0.0787 1.3670 1.4994
N 0.1374 0.0079 0.9896
C 0.1932 -0.1104 -0.2783
C 0.2679 -1.4217 -0.8985
C 0.3366 -1.5371 -2.2264
Cl 0.4279 -3.0487 -3.0269
H 0.1171 2.1267 0.7112
H 0.9238 1.5250 2.1691
H 0.1869 0.7596 -0.9441
H 0.2652 -2.2868 -0.2513
H 0.3399 -0.6870 -2.8928

13
N#CC/N=C/C=C/Cl conformer 2, 6.87 kJ/mol
N 1.3788 -0.3907 4.0251
C 0.7161 -0.4199 3.0796
C -0.1593 -0.4775 1.9050
N 0.5267 0.0269 0.7203
C -0.1650 0.0198 -0.3507
C 0.4017 0.4949 -1.5998
C -0.3257 0.4812 -2.7191
Cl 0.2727 1.0279 -4.2283
H -0.4675 -1.5157 1.7669
H -1.0531 0.1107 2.1218
H -1.2007 -0.3380 -0.3799
H 1.4206 0.8544 -1.5867
H -1.3452 0.1259 -2.7543

13
N#CC/N=C/C=C/Cl conformer 3, 8.36 kJ/mol
N -2.1266 -1.1173 2.9004
C -1.5752 -1.3143 1.9043
C -0.8632 -1.5825 0.6492
N -0.5076 -0.3367 -0.0044
C 0.7343 -0.1511 -0.2171
C 1.2454 1.0544 -0.8732
C 0.4404 2.0599 -1.2213
Cl 1.0205 3.4792 -1.9861
H 0.0033 -2.2145 0.8722
H -1.5359 -2.1410 -0.0016
H 1.4812 -0.8915 0.0853
H 2.3070 1.1127 -1.0660
H -0.6235 2.0429 -1.0415

13
N#CC/N=C/C=C/Cl conformer 4, 15.55 kJ/mol
N -1.0178 -3.7738 -0.4855
C -1.0876 -2.7027 -0.0588
C -1.2059 -1.3551 0.5067
N -0.1637 -0.4811 -0.0179
C -0.1935 0.7198 0.4067
C 0.7812 1.7234 -0.0248
C 1.7375 1.4399 -0.9115
Cl 2.8857 2.6024 -1.4268
H -1.1365 -1.4400 1.5929
H -2.1993 -0.9736 0.2632
H -0.9528 1.0614 1.1174
H 0.7058 2.7156 0.3968
H 1.8469 0.4637 -1.3582

**N#CC/N=C\C=C/Cl**

conformer,shape,ΔE (kJ/mol)
1,C2-C3-N4-C5 70°; N4-C5-C6-C7 175°,0.00
2,C2-C3-N4-C5 179°; N4-C5-C6-C7 180°,3.56
3,C2-C3-N4-C5 53°; N4-C5-C6-C7 70°,11.66

13
N#CC/N=C\C=C/Cl conformer 1, 0.00 kJ/mol
N 1.3065 1.0228 2.5104
C 1.4356 1.0459 1.3619
C 1.5656 1.0531 -0.0999
N 1.4175 -0.2824 -0.6809
C 0.2605 -0.8272 -0.6545
C -0.9673 -0.2909 -0.0759
C -2.1610 -0.8877 -0.1660
Cl -2.4489 -2.3653 -0.9938
H 2.5567 1.4223 -0.3501
H 0.8357 1.7573 -0.5062
H 0.1880 -1.8065 -1.1155
H -0.9398 0.6314 0.4870
H -3.0492 -0.4727 0.2836

13
N#CC/N=C\C=C/Cl conformer 2, 3.56 kJ/mol
N -2.1459 1.5674 -3.2604
C -1.6563 1.0730 -2.3384
C -1.0813 0.4189 -1.1583
N 0.3029 0.8365 -0.9732
C 0.9370 0.3552 0.0272
C 0.4330 -0.5817 1.0258
C 1.1526 -1.0533 2.0503
Cl 2.7885 -0.6339 2.3593
H -1.1580 -0.6607 -1.3061
H -1.6999 0.6825 -0.2975
H 1.9650 0.6808 0.1423
H -0.5857 -0.9374 0.9586
H 0.7482 -1.7472 2.7703

13
N#CC/N=C\C=C/Cl conformer 3, 11.66 kJ/mol
N -1.2480 2.1465 -1.0705
C -0.2211 1.6613 -0.8532
C 1.0871 1.0701 -0.5447
N 1.2240 0.6352 0.8454
C 0.3427 -0.1387 1.3398
C -0.8625 -0.7004 0.6894
C -0.8707 -1.6255 -0.2663
Cl 0.5577 -2.3122 -0.9432
H 1.8454 1.8255 -0.7341
H 1.2680 0.2361 -1.2248
H 0.4814 -0.4031 2.3857
H -1.8243 -0.3696 1.0626
H -1.7797 -2.0250 -0.6861

**N#CC/N=C\C=C\Cl**

conformer,shape,ΔE (kJ/mol)
1,C2-C3-N4-C5 70°; N4-C5-C6-C7 178°,0.00
2,C2-C3-N4-C5 -179°; N4-C5-C6-C7 180°,2.90
3,C2-C3-N4-C5 96°; N4-C5-C6-C7 -45°,11.41
4,C2-C3-N4-C5 147°; N4-C5-C6-C7 42°,16.73
5,C2-C3-N4-C5 53°; N4-C5-C6-C7 65°,20.89

13
N#CC/N=C\C=C\Cl conformer 1, 0.00 kJ/mol
N -0.6384 -2.8501 0.5975
C 0.2705 -2.1413 0.5094
C 1.4001 -1.2124 0.3892
N 1.3377 -0.4174 -0.8381
C 0.4202 0.4676 -0.9284
C -0.6192 0.7990 0.0409
C -1.4664 1.7962 -0.2298
Cl -2.7199 2.2709 0.8335
H 2.3178 -1.7942 0.3710
H 1.4237 -0.5838 1.2824
H 0.4139 1.0491 -1.8473
H -0.7192 0.2437 0.9622
H -1.4208 2.3728 -1.1423

13
N#CC/N=C\C=C\Cl conformer 2, 2.90 kJ/mol
N 0.7330 -2.1701 -3.5349
C 0.4303 -1.5542 -2.6058
C -0.0022 -0.7675 -1.4461
N 1.0915 -0.6303 -0.4921
C 0.8550 0.0230 0.5792
C -0.3927 0.6640 0.9841
C -0.4531 1.3049 2.1548
Cl -1.8675 2.0856 2.7206
H -0.8626 -1.2732 -1.0024
H -0.3393 0.2054 -1.8110
H 1.6850 0.1119 1.2760
H -1.2660 0.6254 0.3488
H 0.3884 1.3751 2.8288

13
N#CC/N=C\C=C\Cl conformer 3, 11.41 kJ/mol
N 2.2880 -1.8518 0.5674
C 1.6258 -1.3393 -0.2296
C 0.7667 -0.6500 -1.1962
N -0.6248 -1.0544 -1.0269
C -1.3984 -0.3356 -0.3103
C -1.1244 0.8903 0.4607
C -0.0685 1.0587 1.2590
Cl 0.1519 2.4873 2.1868
H 1.0797 -0.9430 -2.1961
H 0.9242 0.4254 -1.0784
H -2.4347 -0.6645 -0.2819
H -1.8862 1.6592 0.4273
H 0.7008 0.3177 1.4183

13
N#CC/N=C\C=C\Cl conformer 4, 16.73 kJ/mol
N -2.0138 2.2049 2.4584
C -1.5268 1.6212 1.5888
C -0.9397 0.8455 0.4895
N 0.4043 1.3250 0.2163
C 1.2987 0.5054 -0.1784
C 1.2178 -0.9407 -0.4504
C 0.2066 -1.5314 -1.0886
Cl 0.1963 -3.2115 -1.4432
H -1.5647 1.0025 -0.3915
H -0.9872 -0.2149 0.7508
H 2.2877 0.9355 -0.3163
H 2.0812 -1.5327 -0.1739
H -0.6603 -1.0087 -1.4617

**C[C@@H]([C@@H]1CNC[C@H]2CCS[C@H]21)[C@]12CCCC[C@H]1CCC2**

conformer,shape,ΔE (kJ/mol)
1,C1-C2-C3-C4 69°; C1-C2-C12-C13 -172°,0.00
2,C1-C2-C3-C4 34°; C1-C2-C12-C13 -75°,8.51
3,C1-C2-C3-C4 63°; C1-C2-C12-C13 -40°,11.78
4,C1-C2-C3-C4 38°; C1-C2-C12-C13 -70°,15.02
5,C1-C2-C3-C4 40°; C1-C2-C12-C13 41°,18.55